Tautomers (calculated, gas phase, 298.15 K, ±2 kJ/mol)

tautomer A,tautomer B,ΔH (A to B) (kJ/mol),ΔG (A to B) (kJ/mol)
CC(O)=CC(=O)N(C)CF,CC(=O)CC(=O)N(C)CF,6,2
C=C(O)C=C(O)N(C)CF,CC(=O)CC(=O)N(C)CF,-109,-115
CC(=O)C=C(O)N(C)CF,CC(=O)CC(=O)N(C)CF,-11,-15
C=C(O)CC(=O)N(C)CF,CC(=O)CC(=O)N(C)CF,-47,-50
C=C(O)C=C(O)N(C)CN,CC(=O)CC(=O)N(C)CN,-118,-120
CC(O)=CC(=O)N(C)CN,CC(=O)CC(=O)N(C)CN,8,6
CC(=O)C=C(O)N(C)CN,CC(=O)CC(=O)N(C)CN,-8,-10
C=C(O)CC(=O)N(C)CN,CC(=O)CC(=O)N(C)CN,-41,-44
CC(O)=CC(=O)N(C)CN=C(C)O,CC(=O)CC(=O)N(C)CNC(C)=O,-53,-58
C=C(O)CC(=O)N(C)CN=C(C)O,CC(=O)CC(=O)N(C)CNC(C)=O,-95,-102
C=C(O)NCN(C)C(=O)C=C(C)O,CC(=O)CC(=O)N(C)CNC(C)=O,-108,-113
CC(=O)CC(=O)N(C)CN=C(C)O,CC(=O)CC(=O)N(C)CNC(C)=O,-62,-63
C=C(O)C=C(O)N(C)CO,CC(=O)CC(=O)N(C)CO,-132,-136
CC(O)=CC(=O)N(C)CO,CC(=O)CC(=O)N(C)CO,4,1
C=C(O)CC(=O)N(C)CO,CC(=O)CC(=O)N(C)CO,-48,-51
CC(=O)C=C(O)N(C)CO,CC(=O)CC(=O)N(C)CO,-14,-15
CC(O)=CC(=O)N(C)CS,CC(=O)CC(=O)N(C)CS,8,7
C=C(O)C=C(O)N(C)CS,CC(=O)CC(=O)N(C)CS,-112,-115
C=C(O)CC(=O)N(C)CS,CC(=O)CC(=O)N(C)CS,-44,-46
CC(=O)C=C(O)N(C)CS,CC(=O)CC(=O)N(C)CS,-9,-10
CC(=O)C=C(O)N(C)CS(C)(=O)=O,CC(=O)CC(=O)N(C)CS(C)(=O)=O,-9,-12
C=C(O)CC(=O)N(C)CS(C)(=O)=O,CC(=O)CC(=O)N(C)CS(C)(=O)=O,-44,-48
CC(O)=CC(=O)N(C)CS(C)(=O)=O,CC(=O)CC(=O)N(C)CS(C)(=O)=O,10,7
C=C(O)C=C(O)N(C)CS(C)(=O)=O,CC(=O)CC(=O)N(C)CS(C)(=O)=O,-113,-118
C=C(O)CC(=O)N(C)CS(C)=O,CC(=O)CC(=O)N(C)CS(C)=O,-49,-47
CC(O)=CC(=O)N(C)CS(C)=O,CC(=O)CC(=O)N(C)CS(C)=O,11,10
C=C(O)C=C(O)N(C)CS(C)=O,CC(=O)CC(=O)N(C)CS(C)=O,-111,-116
CC(=O)C=C(O)N(C)CS(C)=O,CC(=O)CC(=O)N(C)CS(C)=O,-8,-8
C=C(O)C=C(O)N(C)C[N+](=O)[O-],CC(=O)CC(=O)N(C)C[N+](=O)[O-],-108,-112
CC(=O)CC(=O)N(C)C=[N+]([O-])O,CC(=O)CC(=O)N(C)C[N+](=O)[O-],-58,-56
CC(O)=CC(=O)N(C)C[N+](=O)[O-],CC(=O)CC(=O)N(C)C[N+](=O)[O-],9,6
CC(O)=CC(=O)N(C)C=[N+]([O-])O,CC(=O)CC(=O)N(C)C[N+](=O)[O-],-49,-52
CC(O)=CC(=O)N(C)C[SiH3],CC(=O)CC(=O)N(C)C[SiH3],7,5
C=C(O)C=C(O)N(C)C[SiH3],CC(=O)CC(=O)N(C)C[SiH3],-119,-124
C=C(O)CC(=O)N(C)C[SiH3],CC(=O)CC(=O)N(C)C[SiH3],-43,-46
CC(=O)C=C(O)N(C)C[SiH3],CC(=O)CC(=O)N(C)C[SiH3],-9,-12
C=C(O)CCC(=O)N(C)CCC#N,CC(=O)CCC(=O)N(C)CCC#N,-55,-60
CC(O)=CC=C(O)N(C)CCC#N,CC(=O)CCC(=O)N(C)CCC#N,-135,-139
CC(O)=CCC(=O)N(C)CCC#N,CC(=O)CCC(=O)N(C)CCC#N,-36,-40
CC(=O)CC=C(O)N(C)CCC#N,CC(=O)CCC(=O)N(C)CCC#N,-90,-95
C=C(O)CCN(C)C(=C)O,CC(=O)CCN(C)C(C)=O,-155,-159
C=C(O)N(C)CC=C(C)O,CC(=O)CCN(C)C(C)=O,-142,-148
CC(=O)N(C)CC=C(C)O,CC(=O)CCN(C)C(C)=O,-24,-28
C=C(O)CCN(C)C(C)=O,CC(=O)CCN(C)C(C)=O,-47,-51
CC(O)=CN(C)C(O)=CC(F)(F)F,CC(=O)CN(C)C(=O)CC(F)(F)F,-111,-113
CC(=O)CN(C)C(O)=CC(F)(F)F,CC(=O)CN(C)C(=O)CC(F)(F)F,-86,-86
C=C(O)CN(C)C(O)=CC(F)(F)F,CC(=O)CN(C)C(=O)CC(F)(F)F,-128,-132
C=C(O)CN(C)C(=O)CC(F)(F)F,CC(=O)CN(C)C(=O)CC(F)(F)F,-38,-43